Geometry and vibrations of C=C[C@@H](CO)OC/C=C\B(O)O, C7H13BO4 (calculated, isolated molecules, Å, at the energy minimum):

25
C=C[C@@H](CO)OC/C=C\B(O)O C7H13BO4
H -1.06 1.82 2.84
C 0.59 -0.01 -2.50
O 2.65 -0.09 -0.92
H 1.99 -0.36 -0.26
C -0.40 0.20 0.96
H 0.75 0.32 2.77
C -2.85 0.07 1.41
O 0.45 -0.83 0.47
C -0.12 -1.57 -0.62
H 0.59 -2.37 -0.81
O 2.90 0.66 -3.12
H -3.70 -0.34 1.94
B 2.10 0.18 -2.13
O -0.24 2.12 2.44
H -1.42 -1.16 2.35
H -3.05 0.85 0.68
H 3.81 0.76 -2.82
C -1.61 -0.37 1.63
C -0.34 -0.75 -1.87
H -1.06 -2.02 -0.30
H -0.70 0.87 0.15
H -1.34 -0.81 -2.29
H 0.26 0.49 -3.41
C 0.45 0.99 1.96
H 1.34 1.35 1.46

Frequencies (harmonic, cm-1): 21, 28, 69, 87, 102, 144, 194, 194, 211, 274, 308, 328, 361, 386, 421, 450, 474, 526, 585, 640, 699, 705, 754, 813, 858, 870, 925, 961, 964, 1007, 1027, 1028, 1039, 1060, 1096, 1115, 1139, 1154, 1158, 1232, 1240, 1300, 1309, 1336, 1340, 1359, 1381, 1406, 1429, 1439, 1453, 1468, 1504, 1520, 1668, 1690, 3020, 3041, 3049, 3102, 3115, 3132, 3141, 3150, 3153, 3239, 3605, 3816, 3856
Zero-point energy: 542 kJ/mol
Entropy at 298.15 K (vibrations below 60 cm^-1 counted as 60): 480.9 J/(mol K)
Rotational constants (GHz): 1.444, 0.522, 0.442